# Heats of reaction (computed, gas phase, 298.15 K, machine-learned potential, ±0.6 kcal/mol)

| reaction | heat of reaction (kcal/mol) | Gibbs energy of reaction (kcal/mol) | log10 K |
| --- | --- | --- | --- |
| ethylcyclohexane (CCC1CCCCC1) + methane (C) = ethane (CC) + methylcyclohexane (CC1CCCCC1) | 2.0 | 1.3 | -0.9 |
| ethylcyclohexane (CCC1CCCCC1) + chlorine (ClCl) = CC(Cl)C1CCCCC1 + hydrogen chloride (Cl) | -31.7 | -30.9 | 22.6 |
| ethylcyclohexane (CCC1CCCCC1) + chlorine (ClCl) = CCC1CCC(Cl)CC1 + hydrogen chloride (Cl) | -32.6 | -32.1 | 23.5 |
| dimethylaminocyclohexane (CN(C)C1CCCCC1) + chlorine (ClCl) = CN(C)C1CCCC(Cl)C1 + hydrogen chloride (Cl) | -32.7 | -32.0 | 23.4 |
| dimethylaminocyclohexane (CN(C)C1CCCCC1) + chlorine (ClCl) = CN(CCl)C1CCCCC1 + hydrogen chloride (Cl) | -35.2 | -34.8 | 25.5 |